Computed bond dissociation enthalpies (isolated molecules, 298.15 K, from a machine-learned potential, ±3 kJ/mol):

**COCNNc1nnc(OC(F)(F)F)cc1CF**

bond	radicals formed	bond dissociation enthalpy (kJ/mol)
C-F	COCNNc1nnc(O[C](F)F)cc1CF + [F]	529.0
C-H	COCNNc1nnc(OC(F)(F)F)[c]c1CF + [H]	483.0
C-O	COCNNc1nn[c]cc1CF + [O]C(F)(F)F	457.1
C-C	COCNNc1[c]cc(OC(F)(F)F)nn1 + [CH2]F	437.2
C-F	[CH2]c1cc(OC(F)(F)F)nnc1NNCOC + [F]	426.4
C-H	[CH2]OCNNc1nnc(OC(F)(F)F)cc1CF + [H]	406.5
C-H	CO[CH]NNc1nnc(OC(F)(F)F)cc1CF + [H]	406.3
C-H	COCNNc1nnc(OC(F)(F)F)cc1[CH]F + [H]	369.9
C-N	COCN[NH] + FCc1[c]nnc(OC(F)(F)F)c1	363.9
C-O	C[O] + [CH2]NNc1nnc(OC(F)(F)F)cc1CF	358.5
C-O	[CH3] + [O]CNNc1nnc(OC(F)(F)F)cc1CF	355.5
N-H	COC[N]Nc1nnc(OC(F)(F)F)cc1CF + [H]	350.8
C-O	COCNNc1nnc([O])cc1CF + F[C](F)F	338.5
N-H	COCN[N]c1nnc(OC(F)(F)F)cc1CF + [H]	312.6
C-N	[CH2]OC + [NH]Nc1nnc(OC(F)(F)F)cc1CF	285.0
N-N	COC[NH] + [NH]c1nnc(OC(F)(F)F)cc1CF	244.7

**COCNc1ccc(C(=O)c2ccc3ncoc3c2)cn1**

bond	radicals formed	bond dissociation enthalpy (kJ/mol)
C-H	COCNc1ccc(C(=O)c2ccc3n[c]oc3c2)cn1 + [H]	494.7
C-H	COCNc1ccc(C(=O)c2c[c]c3ncoc3c2)cn1 + [H]	480.8
C-H	COCNc1c[c]c(C(=O)c2ccc3ncoc3c2)cn1 + [H]	478.0
C-H	COCNc1ccc(C(=O)c2[c]c3ocnc3cc2)cn1 + [H]	477.1
C-H	COCNc1[c]cc(C(=O)c2ccc3ncoc3c2)cn1 + [H]	473.9
C-H	COCNc1ccc(C(=O)c2[c]cc3ncoc3c2)cn1 + [H]	470.6
C-H	COCNc1ccc(C(=O)c2ccc3ncoc3c2)[c]n1 + [H]	444.6
C-N	COC[NH] + O=C(c1cc[c]nc1)c1ccc2ncoc2c1	439.6
C-C	COCNc1cc[c]cn1 + O=[C]c1ccc2ncoc2c1	419.4
C-H	[CH2]OCNc1ccc(C(=O)c2ccc3ncoc3c2)cn1 + [H]	409.2
C-C	COCNc1ccc([C]=O)cn1 + [c]1ccc2ncoc2c1	406.6
N-H	COC[N]c1ccc(C(=O)c2ccc3ncoc3c2)cn1 + [H]	400.1
C-H	CO[CH]Nc1ccc(C(=O)c2ccc3ncoc3c2)cn1 + [H]	391.5
C-O	[CH3] + [O]CNc1ccc(C(=O)c2ccc3ncoc3c2)cn1	353.4
C-O	C[O] + [CH2]Nc1ccc(C(=O)c2ccc3ncoc3c2)cn1	338.1
C-N	[CH2]OC + [NH]c1ccc(C(=O)c2ccc3ncoc3c2)cn1	335.8

**COCOC(=O)n1cc(NS(=O)(=O)C2CCN2)nn1**

bond	radicals formed	bond dissociation enthalpy (kJ/mol)
C-H	COCOC(=O)n1[c]c(NS(=O)(=O)C2CCN2)nn1 + [H]	522.2
C-N	COCOC(=O)n1c[c]nn1 + [NH]S(=O)(=O)C1CCN1	469.9
C-H	COCOC(=O)n1cc(NS(=O)(=O)C2[CH]CN2)nn1 + [H]	426.3
C-H	CO[CH]OC(=O)n1cc(NS(=O)(=O)C2CCN2)nn1 + [H]	425.9
C-H	[CH2]OCOC(=O)n1cc(NS(=O)(=O)C2CCN2)nn1 + [H]	421.3
C-O	COC[O] + O=[C]n1cc(NS(=O)(=O)C2CCN2)nn1	415.1
N-H	COCOC(=O)n1cc(NS(=O)(=O)C2CC[N]2)nn1 + [H]	402.4
C-H	COCOC(=O)n1cc(NS(=O)(=O)C2C[CH]N2)nn1 + [H]	400.0
C-O	[CH2]OC + [O]C(=O)n1cc(NS(=O)(=O)C2CCN2)nn1	391.1
N-H	COCOC(=O)n1cc([N]S(=O)(=O)C2CCN2)nn1 + [H]	382.9
C-O	C[O] + [CH2]OC(=O)n1cc(NS(=O)(=O)C2CCN2)nn1	381.6
C-H	COCOC(=O)n1cc(NS(=O)(=O)[C]2CCN2)nn1 + [H]	380.0
C-N	COCO[C]=O + O=S(=O)(NC1=C[N]N=N1)C1CCN1	365.3
C-O	[CH3] + [O]COC(=O)n1cc(NS(=O)(=O)C2CCN2)nn1	352.3
C-S	COCOC(=O)n1cc(N[S](=O)=O)nn1 + [CH]1CCN1	304.0
N-S	COCOC(=O)n1cc([NH])nn1 + O=[S](=O)C1CCN1	245.4

**COCOC(F)(Nc1cnn[nH]1)n1nnc(C#N)n1**

bond	radicals formed	bond dissociation enthalpy (kJ/mol)
C-C	COCOC(F)(Nc1cnn[nH]1)n1n[c]nn1 + [C]#N	563.2
C-H	COCOC(F)(Nc1[c]nn[nH]1)n1nnc(C#N)n1 + [H]	502.5
C-N	COCOC([NH])(F)n1nnc(C#N)n1 + [c]1cnn[nH]1	465.7
C-F	COCO[C](Nc1cnn[nH]1)n1nnc(C#N)n1 + [F]	465.4
C-H	[CH2]OCOC(F)(Nc1cnn[nH]1)n1nnc(C#N)n1 + [H]	417.5
C-H	CO[CH]OC(F)(Nc1cnn[nH]1)n1nnc(C#N)n1 + [H]	416.7
N-H	COCOC(F)(NC1=CN=N[N]1)n1nnc(C#N)n1 + [H]	411.0
C-N	COCO[C](F)Nc1cnn[nH]1 + N#CC1=N[N]N=N1	405.6
C-O	C[O] + [CH2]OC(F)(Nc1cnn[nH]1)n1nnc(C#N)n1	394.2
C-O	COC[O] + N#Cc1nnn([C](F)Nc2cnn[nH]2)n1	390.2
N-H	COCOC(F)([N]c1cnn[nH]1)n1nnc(C#N)n1 + [H]	366.0
C-O	[CH3] + N#Cc1nnn(C(F)(Nc2cnn[nH]2)OC[O])n1	358.6
C-O	[CH2]OC + N#Cc1nnn(C([O])(F)Nc2cnn[nH]2)n1	323.0
C-N	COCO[C](F)n1nnc(C#N)n1 + [NH]c1cnn[nH]1	322.0